**Reaction enthalpies from bond strengths (computed, gas phase, 298.15 K, bond dissociation enthalpies in kJ/mol, ±2 kJ/mol)**

Cc1ccc(C=CCCO)cc1 + S → OCCC=CS + Cc1ccccc1: ΔH 33.8 kJ/mol
  broken: C-C in Cc1ccc(C=CCCO)cc1 490.3, S-H in S 380.5
  formed: C-S in OCCC=CS 364.6, C-H in Cc1ccccc1 472.4

CCCC[N+](=O)[O-] + C → CCCC + C[N+](=O)[O-]: ΔH 22.2 kJ/mol
  broken: C-C in CCCC[N+](=O)[O-] 380.8, C-H in C 438.0
  formed: C-C in CCCC 373.9, C-H in C[N+](=O)[O-] 422.7